**Bond dissociation enthalpy by substituent (calculated, gas phase, 298.15 K, from a machine-learned potential, ±0.02 eV)**

substituent	molecule	product	bond dissociation enthalpy (eV)
chloromethyl	NC(=O)CC(N)CCl	[NH]C(CCl)CC(N)=O + [H]	4.422
H	NCCC(N)=O	[NH]CCC(N)=O + [H]	4.354
cyano	N#CC(N)CC(N)=O	N#CC([NH])CC(N)=O + [H]	4.465
allyl	C=CCC(N)CC(N)=O	C=CCC([NH])CC(N)=O + [H]	4.389
carboxymethyl	NC(=O)CC(N)CC(=O)O	[NH]C(CC(N)=O)CC(=O)O + [H]	4.413
2-oxopropyl	CC(=O)CC(N)CC(N)=O	CC(=O)CC([NH])CC(N)=O + [H]	4.402
propargyl	C#CCC(N)CC(N)=O	C#CCC([NH])CC(N)=O + [H]	4.387

substituent	molecule	product	bond dissociation enthalpy (eV)
vinyl	C=CCOc1cccc(OC)c1	C=CCOc1[c]ccc(OC)c1 + [H]	4.926
dimethylamino	COc1cccc(OCN(C)C)c1	COc1cc[c]c(OCN(C)C)c1 + [H]	4.925
H	COc1cccc(OC)c1	COc1[c]ccc(OC)c1 + [H]	4.926
methylthio	COc1cccc(OCSC)c1	COc1cc[c]c(OCSC)c1 + [H]	4.903
hydroxymethyl	COc1cccc(OCCO)c1	COc1cc[c]c(OCCO)c1 + [H]	4.935
cyclopropyl	COc1cccc(OCC2CC2)c1	COc1cc[c]c(OCC2CC2)c1 + [H]	4.923
fluoro	COc1cccc(OCF)c1	COc1cc[c]c(OCF)c1 + [H]	4.962
amino	COc1cccc(OCN)c1	COc1cc[c]c(OCN)c1 + [H]	4.885
methoxy	COCOc1cccc(OC)c1	COCOc1[c]ccc(OC)c1 + [H]	4.955
aminomethyl	COc1cccc(OCCN)c1	COc1cc[c]c(OCCN)c1 + [H]	4.933
bromo	COc1cccc(OCBr)c1	COc1cc[c]c(OCBr)c1 + [H]	4.937
methyl	CCOc1cccc(OC)c1	CCOc1[c]ccc(OC)c1 + [H]	4.926

substituent	molecule	product	bond dissociation enthalpy (eV)
trifluoromethyl	O=C(NCCc1ccccc1)OCC(F)(F)F	O=[C]OCC(F)(F)F + [NH]CCc1ccccc1	4.586
mercapto	O=C(NCCc1ccccc1)OCS	O=[C]OCS + [NH]CCc1ccccc1	4.544
aminomethyl	NCCOC(=O)NCCc1ccccc1	NCCO[C]=O + [NH]CCc1ccccc1	4.449
vinyl	C=CCOC(=O)NCCc1ccccc1	C=CCO[C]=O + [NH]CCc1ccccc1	4.454
acetoxy	CC(=O)OCOC(=O)NCCc1ccccc1	CC(=O)OCO[C]=O + [NH]CCc1ccccc1	4.544
H	COC(=O)NCCc1ccccc1	CO[C]=O + [NH]CCc1ccccc1	4.460
methylsulfonyl	CS(=O)(=O)COC(=O)NCCc1ccccc1	CS(=O)(=O)CO[C]=O + [NH]CCc1ccccc1	4.600
ethynyl	C#CCOC(=O)NCCc1ccccc1	C#CCO[C]=O + [NH]CCc1ccccc1	4.487
isopropyl	CC(C)COC(=O)NCCc1ccccc1	CC(C)CO[C]=O + [NH]CCc1ccccc1	4.450
acetyl	CC(=O)COC(=O)NCCc1ccccc1	CC(=O)CO[C]=O + [NH]CCc1ccccc1	4.608
hydroxymethyl	O=C(NCCc1ccccc1)OCCO	O=[C]OCCO + [NH]CCc1ccccc1	4.479
chloro	O=C(NCCc1ccccc1)OCCl	O=[C]OCCl + [NH]CCc1ccccc1	4.535